**Conformers, computed (isolated molecules, atoms numbered as in the SMILES, hydrogens last, machine-learned potential, ±0.004 eV)**

O=C(CB(O)O)/N=C\C1CCC1:

| conformer | shape | relative energy (eV) |
| --- | --- | --- |
| 1 | O1-C2-C3-B4 -35°; C2-C3-B4-O5 25°; C3-B4-O5-H15 -3°; C3-B4-O6-H16 -178°; O1-C2-N7-C8 72°; hydrogen bond O5-H···O1 1.90 Å | 0.000 |
| 2 | O1-C2-C3-B4 -31°; C2-C3-B4-O5 -163°; C3-B4-O5-H15 -178°; C3-B4-O6-H16 -2°; O1-C2-N7-C8 -78°; hydrogen bond O6-H···O1 1.90 Å | 0.008 |
| 3 | O1-C2-C3-B4 -41°; C2-C3-B4-O5 27°; C3-B4-O5-H15 -2°; C3-B4-O6-H16 1°; O1-C2-N7-C8 72°; hydrogen bond O5-H···O1 1.92 Å | 0.127 |

O=C(CB(O)O)/N=C/c1ccccc1:

| conformer | shape | relative energy (eV) |
| --- | --- | --- |
| 1 | O1-C2-C3-B4 -120°; C2-C3-B4-O5 147°; C3-B4-O5-H17 178°; C3-B4-O6-H18 2°; O1-C2-N7-C8 -36°; hydrogen bond O6-H···N7 1.96 Å | 0.000 |
| 2 | O1-C2-C3-B4 27°; C2-C3-B4-O5 162°; C3-B4-O5-H17 178°; C3-B4-O6-H18 3°; O1-C2-N7-C8 -51°; hydrogen bond O6-H···O1 1.90 Å | 0.005 |
| 3 | O1-C2-C3-B4 -119°; C2-C3-B4-O5 -36°; C3-B4-O5-H17 3°; C3-B4-O6-H18 -3°; O1-C2-N7-C8 -36°; hydrogen bond O5-H···N7 1.96 Å | 0.103 |

O=C(CBr)/N=C\B(O)O:

| conformer | shape | relative energy (eV) |
| --- | --- | --- |
| 1 | O1-C2-C3-Br4 14°; O1-C2-N5-C6 -58°; N5-C6-B7-O8 -151°; C6-B7-O8-H13 -179°; C6-B7-O9-H14 -1°; hydrogen bond O9-H···O1 1.89 Å | 0.000 |
| 2 | O1-C2-C3-Br4 121°; O1-C2-N5-C6 -60°; N5-C6-B7-O8 -54°; C6-B7-O8-H13 2°; C6-B7-O9-H14 -6° | 0.123 |
| 3 | O1-C2-C3-Br4 118°; O1-C2-N5-C6 -42°; N5-C6-B7-O8 -72°; C6-B7-O8-H13 180°; C6-B7-O9-H14 -12° | 0.125 |
| 4 | O1-C2-C3-Br4 -97°; O1-C2-N5-C6 -79°; N5-C6-B7-O8 154°; C6-B7-O8-H13 -180°; C6-B7-O9-H14 177° | 0.237 |

O=C(CBr)/N=C/C(F)F:

| conformer | shape | relative energy (eV) |
| --- | --- | --- |
| 1 | O1-C2-C3-Br4 113°; O1-C2-N5-C6 -69°; N5-C6-C7-F8 -124° | 0.000 |
| 2 | O1-C2-C3-Br4 -112°; O1-C2-N5-C6 70°; N5-C6-C7-F8 -137° | 0.075 |

O=C(CBr)/N=C\C(F)F:

| conformer | shape | relative energy (eV) |
| --- | --- | --- |
| 1 | O1-C2-C3-Br4 114°; O1-C2-N5-C6 -72°; N5-C6-C7-F8 119° | 0.000 |
| 2 | O1-C2-C3-Br4 143°; O1-C2-N5-C6 -65°; N5-C6-C7-F8 -158° | 0.052 |
| 3 | O1-C2-C3-Br4 -3°; O1-C2-N5-C6 70°; N5-C6-C7-F8 45° | 0.071 |
| 4 | O1-C2-C3-Br4 -95°; O1-C2-N5-C6 -70°; N5-C6-C7-F8 -164° | 0.077 |

O=C(CBr)/N=C\[N+](=O)[O-]:

| conformer | shape | relative energy (eV) |
| --- | --- | --- |
| 1 | O1-C2-C3-Br4 -168°; O1-C2-N5-C6 94°; N5-C6-N7-O8 -174° | 0.000 |
| 2 | O1-C2-C3-Br4 97°; O1-C2-N5-C6 88°; N5-C6-N7-O8 -165° | 0.050 |